**Reaction thermochemistry, calculated (gas phase, 298.15 K, machine-learned potential, ±0.8 kcal/mol)**

reaction                                                                                                         type                                             reaction enthalpy (kcal/mol)
CC(=O)OC(N)C(=O)OCc1ccccc1 + O[N+](=O)[O-] (nitric acid) = CC(=O)OC(N)C(=O)OCc1ccc([N+](=O)[O-])cc1 + O (water)  nitration of the aromatic ring with nitric acid  -30.0
CC(=O)OC(N)C(=O)OCc1ccccc1 + ClCl (chlorine) = NC(OC(=O)CCl)C(=O)OCc1ccccc1 + Cl (hydrogen chloride)             chlorination of a saturated carbon               -23.3
CC(=O)OC(N)C(=O)OCc1ccccc1 + O (water) = CC(=O)OC(N)C(=O)O + OCc1ccccc1 (benzyl alcohol)                         hydrolysis of the C(=O)-O bond                   4.5
CC(=O)OC(N)C(=O)OCc1ccccc1 + O (water) = CC(=O)O (acetic acid) + NC(O)C(=O)OCc1ccccc1                            hydrolysis of the C(=O)-O bond                   0.8
CC(=O)OC(N)C(=O)OCc1ccccc1 + ClCl (chlorine) = CC(=O)OC(N)C(=O)OC(Cl)c1ccccc1 + Cl (hydrogen chloride)           chlorination of a saturated carbon               -28.3
CC(=O)OC(N)C(=O)OCc1ccccc1 + ClCl (chlorine) = CC(=O)OC(N)C(=O)OCc1ccccc1Cl + Cl (hydrogen chloride)             chlorination of the aromatic ring                -30.4
CC(=O)OC(N)C(=O)OCc1ccccc1 + O[N+](=O)[O-] (nitric acid) = CC(=O)OC(N)C(=O)OCc1ccccc1[N+](=O)[O-] + O (water)    nitration of the aromatic ring with nitric acid  -28.9
CC(=O)OC(N)C(=O)OCc1ccccc1 + C (methane) = COC(=O)C(N)OC(C)=O + Cc1ccccc1 (toluene)                              exchange of groups with methane                  3.9
CC(=O)OCOC(=O)C(C)N + ClCl (chlorine) = CC(N)C(=O)OCOC(=O)CCl + Cl (hydrogen chloride)                           chlorination of a saturated carbon               -21.7
CC(=O)OCOC(=O)C(C)N + ClCl (chlorine) = CC(=O)OCOC(=O)C(N)CCl + Cl (hydrogen chloride)                           chlorination of a saturated carbon               -27.5
CC(=O)OCOC(=O)C(C)N + C (methane) = CC(=O)OCOC(C)=O + CCN (ethylamine)                                           exchange of groups with methane                  5.1
CC(=O)OCOC(=O)C(C)N + O (water) = CC(=O)OCO + CC(N)C(=O)O (alanine)                                              hydrolysis of the C(=O)-O bond                   -1.3
CC(=O)OCOC(=O)C(C)N + O (water) = CC(=O)O (acetic acid) + CC(N)C(=O)OCO                                          hydrolysis of the C(=O)-O bond                   -1.4
CC(=O)OCOC(=O)C(N)Br + N (ammonia) = CC(=O)OCOC(=O)C(N)N + Br (hydrogen bromide)                                 exchange of bromine for amino                    3.6
CC(=O)OCOC(=O)C(N)Br + ClCl (chlorine) = CC(=O)OCOC(=O)C(N)(Cl)Br + Cl (hydrogen chloride)                       chlorination of a saturated carbon               -22.3
CC(=O)OCOC(=O)C(N)Br + Cl (hydrogen chloride) = CC(=O)OCOC(=O)C(N)Cl + Br (hydrogen bromide)                     exchange of bromine for chlorine                 2.7
CC(=O)OCOC(=O)C(N)Br + O (water) = CC(=O)OCO + NC(Br)C(=O)O                                                      hydrolysis of the C(=O)-O bond                   -1.4
CC(=O)OCOC(=O)C(N)Br + O (water) = CC(=O)O (acetic acid) + NC(Br)C(=O)OCO                                        hydrolysis of the C(=O)-O bond                   -1.8
CC(=O)OCOC(=O)C(N)Br + ClCl (chlorine) = NC(Br)C(=O)OCOC(=O)CCl + Cl (hydrogen chloride)                         chlorination of a saturated carbon               -22.0
CC(=O)OCOC(=O)C(N)Br + C (methane) = CC(=O)OCOC=O + CC(N)Br                                                      exchange of groups with methane                  5.0
CC(=O)OCOC(=O)C(N)C#N + O (water) = CC(=O)OCO + N#CC(N)C(=O)O                                                    hydrolysis of the C(=O)-O bond                   -0.8
CC(=O)OCOC(=O)C(N)C#N + C (methane) = CC(=O)OCOC(C)=O + N#CCN                                                    exchange of groups with methane                  -0.7
CC(=O)OCOC(=O)C(N)C#N + C (methane) = CC(=O)OCOC=O + CC(N)C#N                                                    exchange of groups with methane                  4.2
CC(=O)OCOC(=O)C(N)C#N + O (water) = CC(=O)OCOC(=O)C(N)C(N)=O                                                     addition of water to the C≡N bond                -23.8
CC(=O)OCOC(=O)C(N)C#N + ClCl (chlorine) = N#CC(N)C(=O)OCOC(=O)CCl + Cl (hydrogen chloride)                       chlorination of a saturated carbon               -20.1
CC(=O)OCOC(=O)C(N)C#N + ClCl (chlorine) = CC(=O)OC(Cl)OC(=O)C(N)C#N + Cl (hydrogen chloride)                     chlorination of a saturated carbon               -26.3
CC(=O)OCOC(=O)C(N)C#N + O (water) = CC(=O)O (acetic acid) + N#CC(N)C(=O)OCO                                      hydrolysis of the C(=O)-O bond                   -0.8
CC(=O)OCOC(=O)C(N)C(=O)O + ClCl (chlorine) = CC(=O)OCOC(=O)C(N)(Cl)C(=O)O + Cl (hydrogen chloride)               chlorination of a saturated carbon               -24.7
CC(=O)OCOC(=O)C(N)C(=O)O + C (methane) = CC(=O)OCOC=O + CC(N)C(=O)O (alanine)                                    exchange of groups with methane                  7.7
CC(=O)OCOC(=O)C(N)C(=O)O + CO (methanol) = COC(=O)C(N)C(=O)OCOC(C)=O + O (water)                                 esterification with methanol                     -3.2
CC(=O)OCOC(=O)C(N)C(=O)O + CN (methylamine) = CNC(=O)C(N)C(=O)OCOC(C)=O + O (water)                              condensation of the acid with methylamine        -9.6
CC(=O)OCOC(=O)C(N)C(=O)O = CC(=O)OCOC(=O)CN + O=C=O (carbon dioxide)                                             loss of carbon dioxide                           -6.9
CC(=O)OCOC(=O)C(N)C(=O)O + O (water) = CC(=O)O (acetic acid) + NC(C(=O)O)C(=O)OCO                                hydrolysis of the C(=O)-O bond                   -0.4
CC(=O)OCOC(=O)C(N)C(=O)O + ClCl (chlorine) = CC(=O)OC(Cl)OC(=O)C(N)C(=O)O + Cl (hydrogen chloride)               chlorination of a saturated carbon               -24.8
CC(=O)OCOC(=O)C(N)C(=O)O + O (water) = CC(=O)OCO + NC(C(=O)O)C(=O)O                                              hydrolysis of the C(=O)-O bond                   -3.1
CC(=O)OCOC(=O)C(N)C(C)(C)C + O (water) = CC(=O)OCO + CC(C)(C)C(N)C(=O)O                                          hydrolysis of the C(=O)-O bond                   -1.6
CC(=O)OCOC(=O)C(N)C(C)(C)C + C (methane) = CC(=O)OCOC(C)=O + CC(C)(C)CN                                          exchange of groups with methane                  3.4
CC(=O)OCOC(=O)C(N)C(C)(C)C + ClCl (chlorine) = CC(C)(C)C(N)C(=O)OCOC(=O)CCl + Cl (hydrogen chloride)             chlorination of a saturated carbon               -23.8
CC(=O)OCOC(=O)C(N)C(C)(C)C + O (water) = CC(=O)O (acetic acid) + CC(C)(C)C(N)C(=O)OCO                            hydrolysis of the C(=O)-O bond                   -2.0
CC(=O)OCOC(=O)C(N)C(C)(C)C + C (methane) = CC(=O)OCOC(=O)C(C)N + CC(C)C (isobutane)                              exchange of groups with methane                  3.3
CC(=O)OCOC(=O)C(N)C(C)(C)C + ClCl (chlorine) = CC(=O)OC(Cl)OC(=O)C(N)C(C)(C)C + Cl (hydrogen chloride)           chlorination of a saturated carbon               -28.8
CC(=O)OCOC(=O)C(N)C(C)=O + CO (methanol) = COC(C)(O)C(N)C(=O)OCOC(C)=O                                           addition of methanol to the carbonyl group       -11.0
CC(=O)OCOC(=O)C(N)C(C)=O + O (water) = CC(=O)OCOC(=O)C(N)C(C)(O)O                                                hydration of the carbonyl group                  -8.3
CC(=O)OCOC(=O)C(N)C(C)=O + O (water) = CC(=O)C(N)C(=O)OCO + CC(=O)O (acetic acid)                                hydrolysis of the C(=O)-O bond                   -1.5
CC(=O)OCOC(=O)C(N)C(C)=O + C (methane) = CC (ethane) + CC(=O)C(N)C(=O)OCOC=O                                     exchange of groups with methane                  11.4
CC(=O)OCOC(=O)C(N)C(C)=O + [H][H] (hydrogen) = CC(=O)OCOC(=O)C(N)C(C)O                                           hydrogenation of the C=O bond                    -17.3
CC(=O)OCOC(=O)C(N)C(C)=O + NO (hydroxylamine) = CC(=O)OCOC(=O)C(N)C(C)=NO + O (water)                            oxime formation                                  -10.2
CC(=O)OCOC(=O)C(N)C(C)=O + C (methane) = CC(=O)OCOC(=O)CN + CC(C)=O (acetone)                                    exchange of groups with methane                  2.9
CC(=O)OCOC(=O)C(N)C(C)=O + O (water) = CC(=O)C(N)C(=O)O + CC(=O)OCO                                              hydrolysis of the C(=O)-O bond                   -4.0
CC(=O)OCOC(=O)C(N)C(F)(F)F + O (water) = CC(=O)O (acetic acid) + NC(C(=O)OCO)C(F)(F)F                            hydrolysis of the C(=O)-O bond                   -1.4
CC(=O)OCOC(=O)C(N)C(F)(F)F + ClCl (chlorine) = NC(C(=O)OCOC(=O)CCl)C(F)(F)F + Cl (hydrogen chloride)             chlorination of a saturated carbon               -21.8
CC(=O)OCOC(=O)C(N)C(F)(F)F + C (methane) = CC(=O)OCOC(=O)C(C)N + FC(F)F (fluoroform)                             exchange of groups with methane                  3.8
CC(=O)OCOC(=O)C(N)C(F)(F)F + C (methane) = CC (ethane) + NC(C(=O)OCOC=O)C(F)(F)F                                 exchange of groups with methane                  10.9
CC(=O)OCOC(=O)C(N)C(F)(F)F + ClCl (chlorine) = CC(=O)OCOC(=O)C(N)(Cl)C(F)(F)F + Cl (hydrogen chloride)           chlorination of a saturated carbon               -26.2
CC(=O)OCOC(=O)C(N)C(F)(F)F + O (water) = CC(=O)OCO + NC(C(=O)O)C(F)(F)F                                          hydrolysis of the C(=O)-O bond                   -1.1
CC(=O)OCOC(=O)C(N)C(N)=O + ClCl (chlorine) = CC(=O)OCOC(=O)C(N)(Cl)C(N)=O + Cl (hydrogen chloride)               chlorination of a saturated carbon               -26.9
CC(=O)OCOC(=O)C(N)C(N)=O + O (water) = CC(=O)O (acetic acid) + NC(=O)C(N)C(=O)OCO                                hydrolysis of the C(=O)-O bond                   -1.4
CC(=O)OCOC(=O)C(N)C(N)=O + O (water) = CC(=O)OCO + NC(=O)C(N)C(=O)O                                              hydrolysis of the C(=O)-O bond                   -5.4
CC(=O)OCOC(=O)C(N)C(N)=O + C (methane) = CC(=O)OCOC(C)=O + NCC(N)=O                                              exchange of groups with methane                  2.9
CC(=O)OCOC(=O)C(N)C(N)=O + ClCl (chlorine) = NC(=O)C(N)C(=O)OCOC(=O)CCl + Cl (hydrogen chloride)                 chlorination of a saturated carbon               -21.6
CC(=O)OCOC(=O)C(N)C(N)=O + O (water) = CC(=O)OCOC(=O)C(N)C(=O)O + N (ammonia)                                    hydrolysis of the C(=O)-N bond                   2.7
CC(=O)OCOC(=O)C(N)C(N)=O + C (methane) = CC (ethane) + NC(=O)C(N)C(=O)OCOC=O                                     exchange of groups with methane                  10.6
CC(=O)OCOC(=O)C(N)CO + O (water) = CC(=O)O (acetic acid) + NC(CO)C(=O)OCO                                        hydrolysis of the C(=O)-O bond                   -1.7
CC(=O)OCOC(=O)C(N)CO = CC(=O)OCOC(=O)C(N)C=O + [H][H] (hydrogen)                                                 loss of hydrogen from the alcohol                20.6
CC(=O)OCOC(=O)C(N)CO + ClCl (chlorine) = NC(CO)C(=O)OCOC(=O)CCl + Cl (hydrogen chloride)                         chlorination of a saturated carbon               -19.8
CC(=O)OCOC(=O)C(N)CO + O (water) = CC(=O)OCO + NC(CO)C(=O)O                                                      hydrolysis of the C(=O)-O bond                   -2.0
CC(=O)OCOC(=O)C(N)CO + C (methane) = CC(=O)OCOC(C)=O + NCCO (ethanolamine)                                       exchange of groups with methane                  4.3
CC(=O)OCOC(=O)C(N)CO + ClCl (chlorine) = CC(=O)OCOC(=O)C(N)C(O)Cl + Cl (hydrogen chloride)                       chlorination of a saturated carbon               -32.4
CC(=O)OCOC(=O)C(N)CO + C (methane) = CC (ethane) + NC(CO)C(=O)OCOC=O                                             exchange of groups with methane                  12.8
CC(=O)OCOC(=O)C(N)CO = C=C(N)C(=O)OCOC(C)=O + O (water)                                                          loss of water                                    3.5
CC(=O)OCOC(=O)C(N)Cl + C (methane) = CC(=O)OCOC=O + CC(N)Cl                                                      exchange of groups with methane                  4.2
CC(=O)OCOC(=O)C(N)Cl + O (water) = CC(=O)OCOC(=O)C(N)O + Cl (hydrogen chloride)                                  exchange of chlorine for hydroxyl                2.1
CC(=O)OCOC(=O)C(N)Cl + ClCl (chlorine) = NC(Cl)C(=O)OCOC(=O)CCl + Cl (hydrogen chloride)                         chlorination of a saturated carbon               -22.1
CC(=O)OCOC(=O)C(N)Cl + O (water) = CC(=O)O (acetic acid) + NC(Cl)C(=O)OCO                                        hydrolysis of the C(=O)-O bond                   -1.8
CC(=O)OCOC(=O)C(N)Cl + O (water) = CC(=O)OCO + NC(Cl)C(=O)O                                                      hydrolysis of the C(=O)-O bond                   -1.4
CC(=O)OCOC(=O)C(N)Cl + ClCl (chlorine) = CC(=O)OCOC(=O)C(N)(Cl)Cl + Cl (hydrogen chloride)                       chlorination of a saturated carbon               -23.2
CC(=O)OCOC(=O)C(N)Cl + C (methane) = CC (ethane) + NC(Cl)C(=O)OCOC=O                                             exchange of groups with methane                  11.5
CC(=O)OCOC(=O)C(N)OC(C)=O + O (water) = CC(=O)O (acetic acid) + CC(=O)OC(N)C(=O)OCO                              hydrolysis of the C(=O)-O bond                   0.2
CC(=O)OCOC(=O)C(N)OC(C)=O + ClCl (chlorine) = CC(=O)OC(N)C(=O)OCOC(=O)CCl + Cl (hydrogen chloride)               chlorination of a saturated carbon               -20.2
CC(=O)OCOC(=O)C(N)OC(C)=O + C (methane) = CC(=O)OC(C)N + CC(=O)OCOC=O                                            exchange of groups with methane                  5.5
CC(=O)OCOC(=O)C(N)OC(C)=O + C (methane) = CC (ethane) + CC(=O)OC(N)C(=O)OCOC=O                                   exchange of groups with methane                  11.7
CC(=O)OCOC(=O)C(N)OC(C)=O + ClCl (chlorine) = CC(=O)OCOC(=O)C(N)OC(=O)CCl + Cl (hydrogen chloride)               chlorination of a saturated carbon               -22.7
CC(=O)OCOC(=O)C(N)OC(C)=O + O (water) = CC(=O)OC(N)C(=O)O + CC(=O)OCO                                            hydrolysis of the C(=O)-O bond                   -0.2